# Computed torsional profiles of FC(F)/C=C/CCl (isolated molecules, the rest relaxed at each angle, atoms numbered as in the SMILES, hydrogens last, ±0.1 kcal/mol)

F1-C2-C4-C5 angle (degrees): energy (kcal/mol)
0: 0.8
60: 2.3
120: 0.0
180: 2.0
240: 0.0
300: 2.3